Vibrations (calculated, isolated molecules, harmonic)

COC(=O)c1n[nH]c([C@@H](C=O)CN(C)[C@H](C)N)c1S(N)(=O)=O, C11H19N5O5S:

Vibrational wavenumbers, cm⁻¹: 23, 28, 32, 40, 62, 73, 88, 107, 114, 122, 143, 154, 166, 171, 198, 203, 224, 236, 247, 272, 283, 301, 308, 327, 338, 362, 372, 383, 398, 420, 455, 472, 484, 520, 534, 549, 608, 618, 661, 675, 724, 740, 776, 781, 805, 812, 832, 839, 904, 907, 929, 944, 989, 995, 1014, 1039, 1066, 1089, 1092, 1134, 1135, 1148, 1158, 1180, 1185, 1190, 1207, 1225, 1230, 1278, 1287, 1294, 1310, 1330, 1354, 1391, 1398, 1412, 1416, 1420, 1433, 1440, 1460, 1465, 1481, 1496, 1498, 1499, 1501, 1506, 1513, 1518, 1520, 1586, 1604, 1662, 1759, 1760, 2980, 2983, 3016, 3047, 3051, 3059, 3069, 3099, 3106, 3125, 3145, 3147, 3154, 3189, 3459, 3507, 3598, 3602, 3618
Zero-point energy: 864 kJ/mol
Entropy at 298.15 K (vibrations below 60 cm^-1 counted as 60): 671.5 J/(mol K)
Rotational constants (GHz): 0.457, 0.149, 0.132

COC(=O)c1n[nH]c(CO[C@@H]2CC[C@@]3([N+](=O)[O-])OCC[C@@H]23)n1, C12H16N4O6:

Vibrational wavenumbers, cm⁻¹: 11, 23, 30, 52, 90, 100, 106, 111, 132, 156, 165, 186, 207, 216, 263, 283, 308, 326, 329, 352, 385, 405, 410, 436, 480, 498, 564, 610, 638, 646, 685, 694, 719, 725, 765, 787, 816, 826, 829, 861, 891, 911, 928, 958, 971, 981, 990, 1003, 1030, 1040, 1041, 1060, 1069, 1091, 1126, 1146, 1162, 1175, 1186, 1197, 1215, 1216, 1226, 1252, 1259, 1267, 1285, 1286, 1305, 1325, 1336, 1341, 1348, 1361, 1382, 1390, 1394, 1399, 1407, 1469, 1480, 1482, 1490, 1495, 1497, 1502, 1507, 1521, 1532, 1592, 1611, 1803, 3031, 3045, 3053, 3060, 3066, 3069, 3095, 3103, 3125, 3136, 3144, 3147, 3148, 3158, 3182, 3587
Zero-point energy: 791 kJ/mol
Entropy at 298.15 K (vibrations below 60 cm^-1 counted as 60): 599.0 J/(mol K)
Rotational constants (GHz): 0.509, 0.168, 0.157

COC(=O)c1n[nH]c(CO[C@@H]2CC[C@]3([N+](=O)[O-])OCC[C@@H]23)n1, C12H16N4O6:

Vibrational wavenumbers, cm⁻¹: 14, 19, 36, 38, 55, 72, 99, 115, 141, 159, 175, 184, 194, 204, 214, 248, 304, 313, 327, 341, 355, 394, 409, 437, 485, 516, 551, 576, 614, 616, 638, 686, 711, 722, 740, 771, 789, 816, 830, 843, 854, 914, 942, 953, 965, 989, 990, 1021, 1037, 1048, 1061, 1080, 1088, 1093, 1157, 1171, 1181, 1186, 1190, 1203, 1214, 1228, 1233, 1247, 1249, 1257, 1279, 1292, 1302, 1307, 1316, 1329, 1353, 1364, 1383, 1395, 1404, 1426, 1446, 1468, 1483, 1492, 1497, 1502, 1505, 1507, 1512, 1518, 1523, 1604, 1610, 1804, 3009, 3016, 3043, 3060, 3066, 3078, 3080, 3082, 3092, 3134, 3144, 3147, 3152, 3160, 3182, 3668
Zero-point energy: 790 kJ/mol
Entropy at 298.15 K (vibrations below 60 cm^-1 counted as 60): 612.3 J/(mol K)
Rotational constants (GHz): 0.895, 0.095, 0.092

COC(=O)c1n[nH]c(CO[C@@H]2CC[C@]3([N+](=O)[O-])OCC[C@H]23)n1, C12H16N4O6:

Vibrational wavenumbers, cm⁻¹: 14, 18, 33, 37, 55, 64, 87, 118, 127, 152, 159, 188, 197, 205, 219, 247, 276, 315, 323, 341, 381, 396, 432, 448, 491, 528, 581, 593, 615, 628, 644, 686, 710, 712, 763, 787, 816, 820, 830, 854, 879, 919, 935, 969, 984, 989, 1002, 1027, 1036, 1047, 1056, 1060, 1080, 1095, 1138, 1162, 1172, 1186, 1186, 1200, 1214, 1230, 1240, 1248, 1249, 1260, 1271, 1294, 1302, 1318, 1325, 1344, 1354, 1363, 1375, 1393, 1397, 1408, 1435, 1468, 1487, 1492, 1497, 1499, 1507, 1509, 1512, 1518, 1533, 1610, 1614, 1805, 3005, 3014, 3052, 3057, 3062, 3066, 3074, 3088, 3104, 3129, 3130, 3148, 3148, 3150, 3182, 3667
Zero-point energy: 790 kJ/mol
Entropy at 298.15 K (vibrations below 60 cm^-1 counted as 60): 614.3 J/(mol K)
Rotational constants (GHz): 0.952, 0.092, 0.091

COC(=O)c1n[nH]c(OC(F)(F)F)n1, C5H4F3N3O3:

Vibrational wavenumbers, cm⁻¹: 24, 42, 61, 82, 113, 158, 163, 208, 292, 331, 335, 371, 434, 450, 512, 530, 569, 625, 678, 711, 728, 807, 812, 837, 937, 987, 1034, 1098, 1152, 1186, 1214, 1229, 1253, 1279, 1301, 1329, 1429, 1472, 1497, 1507, 1513, 1537, 1620, 1808, 3067, 3150, 3186, 3669
Zero-point energy: 295 kJ/mol
Entropy at 298.15 K (vibrations below 60 cm^-1 counted as 60): 470.3 J/(mol K)
Rotational constants (GHz): 1.921, 0.324, 0.292

COC(=O)c1n[nH]c(OC[C@@H](C#N)CCO)n1, C9H12N4O4:

Vibrational wavenumbers, cm⁻¹: 34, 38, 53, 64, 88, 103, 124, 137, 144, 152, 203, 222, 255, 284, 297, 321, 347, 383, 393, 478, 505, 534, 540, 561, 569, 599, 676, 739, 748, 786, 810, 830, 883, 915, 980, 994, 1034, 1042, 1079, 1099, 1105, 1120, 1137, 1148, 1188, 1213, 1222, 1245, 1258, 1301, 1331, 1341, 1357, 1397, 1412, 1415, 1423, 1433, 1474, 1486, 1495, 1499, 1505, 1508, 1521, 1552, 1628, 1814, 2292, 3026, 3043, 3069, 3086, 3091, 3098, 3108, 3152, 3161, 3189, 3672, 3725
Zero-point energy: 594 kJ/mol
Entropy at 298.15 K (vibrations below 60 cm^-1 counted as 60): 550.6 J/(mol K)
Rotational constants (GHz): 0.697, 0.320, 0.239